Conformers, computed (gas phase, atoms numbered as in the SMILES, hydrogens last, ±0.1 kcal/mol):

**CC(C)[C@@H](C)CCCl**

conformer: shape | relative energy (kcal/mol)
- 1: C1-C2-C4-C5 60°; C2-C4-C6-C7 52°; C4-C6-C7-Cl8 59° | 0.00
- 2: C1-C2-C4-C5 -58°; C2-C4-C6-C7 172°; C4-C6-C7-Cl8 -62° | 0.14
- 3: C1-C2-C4-C5 -65°; C2-C4-C6-C7 175°; C4-C6-C7-Cl8 -62° | 0.24
- 4: C1-C2-C4-C5 60°; C2-C4-C6-C7 56°; C4-C6-C7-Cl8 173° | 0.52
- 5: C1-C2-C4-C5 -59°; C2-C4-C6-C7 167°; C4-C6-C7-Cl8 -176° | 0.57

**CC(C)[C@@H](C)CCS(C)(=O)=O**

- 1: C1-C2-C4-C5 -65°; C2-C4-C6-C7 55°; C4-C6-C7-S8 173°; C6-C7-S8-C9 -179° | 0.00
- 2: C1-C2-C4-C5 -178°; C2-C4-C6-C7 -60°; C4-C6-C7-S8 -179°; C6-C7-S8-C9 179° | 0.03
- 3: C1-C2-C4-C5 60°; C2-C4-C6-C7 -59°; C4-C6-C7-S8 174°; C6-C7-S8-C9 65° | 0.12
- 4: C1-C2-C4-C5 -59°; C2-C4-C6-C7 169°; C4-C6-C7-S8 -175°; C6-C7-S8-C9 -180° | 0.14
- 5: C1-C2-C4-C5 -66°; C2-C4-C6-C7 171°; C4-C6-C7-S8 -175°; C6-C7-S8-C9 -179° | 0.17